# Geometry, computed (isolated molecules, Å, at the energy minimum)

## O[C@H](c1cccnc1)[C@@H]1CCC[C@@H]1CNc1ccccc1, C18H22N2O

43
O[C@H](c1cccnc1)[C@@H]1CCC[C@@H]1CNc1ccccc1 C18H22N2O
O -1.111 -2.634 -2.645
C -0.689 -1.898 -1.496
C -1.833 -1.113 -0.907
C -2.422 -0.045 -1.583
C -3.463 0.638 -0.978
C -3.894 0.224 0.280
N -3.361 -0.804 0.939
C -2.352 -1.446 0.341
C 0.460 -1.025 -1.969
C 1.685 -1.827 -2.432
C 2.874 -0.844 -2.335
C 2.310 0.436 -1.685
C 1.033 -0.010 -0.969
C 1.356 -0.617 0.400
N 1.890 0.373 1.314
C 1.049 1.144 2.110
C 1.603 1.892 3.159
C 0.801 2.685 3.963
C -0.573 2.758 3.744
C -1.125 2.022 2.705
C -0.329 1.222 1.889
H -1.863 -3.173 -2.393
H -0.324 -2.595 -0.732
H -2.067 0.242 -2.564
H -3.938 1.479 -1.464
H -4.705 0.740 0.778
H -1.923 -2.274 0.896
H 0.086 -0.454 -2.825
H 1.544 -2.228 -3.432
H 1.833 -2.682 -1.769
H 3.675 -1.269 -1.730
H 3.302 -0.632 -3.313
H 3.009 0.917 -1.003
H 2.051 1.164 -2.455
H 0.352 0.829 -0.819
H 2.107 -1.400 0.282
H 0.467 -1.090 0.831
H 2.743 0.110 1.774
H 2.670 1.845 3.335
H 1.252 3.250 4.767
H -1.198 3.375 4.374
H -2.190 2.053 2.522
H -0.794 0.661 1.093

Rotational constants (GHz): 0.389, 0.266, 0.175

## O[C@H](c1cccnc1)[C@@H]1CCCOC1, C11H15NO2

29
O[C@H](c1cccnc1)[C@@H]1CCCOC1 C11H15NO2
O 2.095 0.842 0.791
C 1.207 -0.015 0.079
C 1.064 0.427 -1.354
C 0.739 1.744 -1.673
C 0.600 2.092 -3.007
C 0.795 1.114 -3.978
N 1.117 -0.149 -3.696
C 1.246 -0.467 -2.404
C -0.118 0.006 0.832
C 0.057 -0.420 2.287
C -1.299 -0.496 2.978
C -2.244 -1.368 2.174
O -2.380 -0.892 0.846
C -1.144 -0.901 0.162
H 2.920 0.883 0.302
H 1.593 -1.042 0.089
H 0.604 2.474 -0.887
H 0.345 3.101 -3.298
H 0.691 1.355 -5.027
H 1.509 -1.498 -2.193
H -0.504 1.031 0.803
H 0.727 0.265 2.802
H 0.530 -1.409 2.305
H -1.196 -0.899 3.987
H -1.729 0.504 3.064
H -1.872 -2.402 2.154
H -3.247 -1.373 2.596
H -1.358 -0.578 -0.855
H -0.750 -1.928 0.120

Rotational constants (GHz): 1.417, 0.398, 0.355

## O[C@H](c1cccnc1)[C@H]1CNCC[C@H](CCC[C@H]2CCCCS2)N1, C19H31N3OS

55
O[C@H](c1cccnc1)[C@H]1CNCC[C@H](CCC[C@H]2CCCCS2)N1 C19H31N3OS
O -1.397 -1.359 0.401
C -0.783 -1.864 1.568
C -1.840 -2.092 2.612
C -2.824 -1.137 2.847
C -3.758 -1.371 3.845
C -3.674 -2.553 4.575
N -2.748 -3.487 4.357
C -1.862 -3.247 3.387
C 0.286 -0.871 2.051
C 1.081 -1.432 3.276
N 2.525 -1.403 3.170
C 3.137 -0.077 3.120
C 2.319 1.030 2.456
C 1.846 0.749 1.029
C 0.990 1.912 0.521
C 0.977 2.115 -0.992
C 0.308 1.006 -1.795
C 0.280 1.266 -3.297
C -0.231 0.052 -4.062
C -0.232 0.241 -5.576
C -1.114 1.398 -6.030
C -0.670 2.721 -5.427
S -0.756 2.724 -3.622
N 1.113 -0.528 0.900
H -0.677 -0.907 -0.064
H -0.286 -2.822 1.354
H -2.862 -0.243 2.239
H -4.543 -0.659 4.054
H -4.386 -2.762 5.362
H -1.130 -4.028 3.212
H -0.248 0.038 2.337
H 0.793 -0.887 4.176
H 0.791 -2.471 3.443
H 2.839 -1.973 2.400
H 3.356 0.241 4.143
H 4.099 -0.180 2.615
H 2.924 1.940 2.451
H 1.448 1.258 3.077
H 2.725 0.660 0.382
H -0.033 1.776 0.886
H 1.358 2.833 0.980
H 0.473 3.059 -1.206
H 2.007 2.236 -1.343
H 0.830 0.061 -1.632
H -0.721 0.865 -1.446
H 1.294 1.505 -3.638
H -1.242 -0.178 -3.714
H 0.402 -0.803 -3.805
H 0.794 0.421 -5.914
H -0.562 -0.681 -6.055
H -2.150 1.207 -5.744
H -1.083 1.477 -7.119
H -1.311 3.540 -5.749
H 0.352 2.957 -5.731
H 1.775 -1.274 0.735

Rotational constants (GHz): 0.315, 0.100, 0.084